## Calculated conformers of Cc1c(P(C)C)ccc(N)c1[C@H](CN)[C@]12C[C@H]1CN(P(C)C)CN2 (isolated molecules, atoms numbered as in the SMILES, hydrogens last, ±0.4 kJ/mol)

conformer	shape	relative energy (kJ/mol)
1	C2-C3-P4-C5 -77°; C8-C9-N10-H36 9°; C9-C11-C12-C13 -132°; C11-C12-C13-N14 146°; C12-C13-N14-H41 -179°; hydrogen bond N10-H···N24 2.16 Å	0.0
2	C2-C3-P4-C5 -78°; C8-C9-N10-H36 161°; C9-C11-C12-C13 69°; C11-C12-C13-N14 61°; C12-C13-N14-H41 -53°	4.1
3	C2-C3-P4-C5 77°; C8-C9-N10-H36 19°; C9-C11-C12-C13 97°; C11-C12-C13-N14 -58°; C12-C13-N14-H41 58°; hydrogen bond N10-H···N24 1.90 Å; hydrogen bond N24-H···N14 2.01 Å	8.1
4	C2-C3-P4-C5 -124°; C8-C9-N10-H36 142°; C9-C11-C12-C13 -126°; C11-C12-C13-N14 160°; C12-C13-N14-H41 172°	13.4
5	C2-C3-P4-C5 -177°; C8-C9-N10-H36 13°; C9-C11-C12-C13 -120°; C11-C12-C13-N14 169°; C12-C13-N14-H41 -64°; hydrogen bond N24-H···N14 2.27 Å	25.9